Calculated conformers of CCCOc1cccc(Br)c1 (gas phase, atoms numbered as in the SMILES, hydrogens last, from a machine-learned potential, ±0.004 eV):

conformer: shape | energy above the lowest (eV)
1: C1-C2-C3-O4 63°; C2-C3-O4-C5 -179°; C3-O4-C5-C6 179° | 0.000
2: C1-C2-C3-O4 -180°; C2-C3-O4-C5 179°; C3-O4-C5-C6 -180° | 0.006
3: C1-C2-C3-O4 -180°; C2-C3-O4-C5 180°; C3-O4-C5-C6 1° | 0.015
4: C1-C2-C3-O4 -60°; C2-C3-O4-C5 -79°; C3-O4-C5-C6 179° | 0.046
5: C1-C2-C3-O4 179°; C2-C3-O4-C5 81°; C3-O4-C5-C6 179° | 0.050